Tautomers, computed (isolated molecules, 298.15 K, ±0.3 to 0.7 kcal/mol):

| tautomer A | tautomer B | ΔH (A to B) (kcal/mol) | ΔG (A to B) (kcal/mol) | B at equilibrium (%) |
| --- | --- | --- | --- | --- |
| CC(=O)c1cccc(S(=O)(=O)NCC(C)C)c1 | C=C(O)c1cccc(S(=O)(=O)NCC(C)C)c1 | 11.8 | 12.2 | <1 |
| ON=C(O)n1ncnn1 | O=NC(O)n1ncnn1 | 16.6 | 16.4 | <1 |
| ON=C(O)n1ncnn1 | O=C(NO)n1ncnn1 | -7.6 | -7.6 | >99 |
| O=C(CCO)c1ccccc1 | OCC=C(O)c1ccccc1 | 10.8 | 10.9 | <1 |
| Oc1nc(Cl)co1 | O=c1[nH]c(Cl)co1 | -7.7 | -8.0 | >99 |
| CSCC(=O)N=CC(N)=O | CSC=C(O)N=CC(=N)O | 18.1 | 19.1 | <1 |
| CSCC(=O)N=CC(N)=O | CSCC(=O)N=CC(=N)O | 12.7 | 13.1 | <1 |
| CSCC(=O)N=CC(N)=O | CSC=C(O)N=CC(N)=O | 7.7 | 8.0 | <1 |
| CC(=O)Nc1cc(S)co1 | CC(=O)NC1=CC(=S)CO1 | -0.7 | -0.1 | 55 |
| CC(=O)Nc1cc(S)co1 | CC(=O)N=C1CC(S)=CO1 | 10.0 | 10.8 | <1 |
| CC(=O)Nc1cc(S)co1 | CC(=O)N=C1CC(=S)CO1 | 10.9 | 11.7 | <1 |
| CC(=O)Nc1cc(S)co1 | CC(O)=Nc1cc(S)co1 | 8.3 | 8.9 | <1 |
| CC(C)C(N)C(=O)NCCl | CC(C)=C(N)C(O)NCCl | 23.8 | 23.0 | <1 |
| CC(C)C(N)C(=O)NCCl | CC(C)C(N)C(O)=NCCl | 13.9 | 14.3 | <1 |
| CC(C)C(N)C(=O)NCCl | CC(C)C(=N)C(O)NCCl | 21.4 | 21.2 | <1 |
| CC(C)C(N)C(=O)NCCl | CC(C)C(N)=C(O)NCCl | 23.9 | 23.6 | <1 |